# Reaction enthalpies from bond strengths (calculated, gas phase, 298.15 K, bond dissociation enthalpies in kJ/mol, ±1.9 kJ/mol)

NC(CS)CBr + hydrogen peroxide, OO -> OC(CS)CBr + hydroxylamine, NO; broken C-N in NC(CS)CBr 350.6, O-O in hydrogen peroxide, OO 209.5; formed C-O in OC(CS)CBr 389.4, N-O in hydroxylamine, NO 265.9; ΔH 560.1 - 655.3 = -95.2 kJ/mol

Sc1cc(C2CC2)no1 + chloromethane, CCl -> CSc1cc(C2CC2)no1 + hydrogen chloride, Cl; broken S-H in Sc1cc(C2CC2)no1 325.7, C-Cl in chloromethane, CCl 349.7; formed S-C in CSc1cc(C2CC2)no1 274.6, H-Cl in hydrogen chloride, Cl 431.1; ΔH 675.4 - 705.7 = -30.3 kJ/mol

methylcyclopropane, CC1CC1 + hydrogen sulfide, S -> mercaptocyclopropane, SC1CC1 + methane, C; broken C-C in methylcyclopropane, CC1CC1 412.3, S-H in hydrogen sulfide, S 380.5; formed C-S in mercaptocyclopropane, SC1CC1 349.3, C-H in methane, C 438.0; ΔH 792.8 - 787.3 = 5.5 kJ/mol